Relaxed molecules, computed positions (Å). Atoms in the order of the SMILES, hydrogens last

**N#CC[C@@H]1C=CCC[C@@H]1N**

{"atoms": ["N", "C", "C", "C", "C", "C", "C", "C", "C", "N", "H", "H", "H", "H", "H", "H", "H", "H", "H", "H", "H", "H"],
 "positions": [[2.496, -1.052, 3.086], [1.713, -0.448, 2.487], [0.705, 0.277, 1.715], [0.022, -0.648, 0.691], [1.023, -1.191, -0.291], [1.097, -0.791, -1.563], [0.19, 0.243, -2.164], [-0.582, 1.009, -1.095], [-1.124, 0.051, -0.048], [-1.976, 0.769, 0.897], [1.194, 1.109, 1.21], [-0.032, 0.694, 2.397], [-0.398, -1.488, 1.253], [1.724, -1.93, 0.079], [1.844, -1.234, -2.21], [-0.509, -0.25, -2.847], [0.773, 0.931, -2.777], [-1.407, 1.563, -1.549], [0.064, 1.745, -0.613], [-1.669, -0.741, -0.58], [-2.439, 0.119, 1.52], [-2.707, 1.261, 0.4]]}

**CC#Cc1nccc(OC(F)(F)F)n1**

{"atoms": ["C", "C", "C", "C", "N", "C", "C", "C", "O", "C", "F", "F", "F", "N", "H", "H", "H", "H", "H"],
 "positions": [[0.771, 1.857, -3.781], [0.51, 0.971, -2.655], [0.296, 0.238, -1.722], [0.044, -0.616, -0.6], [-0.028, -1.927, -0.823], [-0.263, -2.69, 0.251], [-0.423, -2.177, 1.522], [-0.325, -0.793, 1.612], [-0.478, -0.265, 2.865], [-0.409, 1.087, 3.052], [0.771, 1.582, 2.721], [-0.598, 1.285, 4.346], [-1.349, 1.737, 2.388], [-0.097, -0.005, 0.592], [0.875, 2.886, -3.442], [-0.048, 1.81, -4.498], [1.687, 1.565, -4.291], [-0.323, -3.755, 0.074], [-0.611, -2.791, 2.388]]}

**C=CC[C@@H](C)OC(=O)Cc1ccc(N)cc1**

{"atoms": ["C", "C", "C", "C", "C", "O", "C", "O", "C", "C", "C", "C", "C", "N", "C", "C", "H", "H", "H", "H", "H", "H", "H", "H", "H", "H", "H", "H", "H", "H", "H", "H", "H"],
 "positions": [[1.458, -1.046, 1.008], [0.855, -2.063, 0.396], [-0.486, -2.596, 0.793], [-1.536, -2.45, -0.301], [-2.883, -2.995, 0.113], [-1.723, -1.043, -0.569], [-1.09, -0.53, -1.638], [-0.456, -1.176, -2.435], [-1.249, 0.97, -1.687], [-0.168, 1.617, -0.857], [-0.418, 2.053, 0.441], [0.593, 2.595, 1.223], [1.889, 2.712, 0.72], [2.926, 3.194, 1.526], [2.144, 2.278, -0.581], [1.128, 1.737, -1.355], [2.418, -0.675, 0.678], [0.997, -0.545, 1.849], [1.328, -2.529, -0.461], [-0.411, -3.661, 1.03], [-0.84, -2.082, 1.689], [-1.189, -2.921, -1.219], [-3.611, -2.871, -0.686], [-2.801, -4.056, 0.345], [-3.247, -2.475, 0.999], [-1.167, 1.272, -2.728], [-2.231, 1.242, -1.305], [-1.415, 1.963, 0.85], [0.378, 2.928, 2.23], [2.623, 3.809, 2.262], [3.692, 3.597, 1.011], [3.146, 2.357, -0.985], [1.346, 1.392, -2.357]]}

**Cc1ccc(/C=C/C=C\C=C\CN)cc1**

{"atoms": ["C", "C", "C", "C", "C", "C", "C", "C", "C", "C", "C", "C", "N", "C", "C", "H", "H", "H", "H", "H", "H", "H", "H", "H", "H", "H", "H", "H", "H", "H", "H", "H"],
 "positions": [[3.615, 3.493, -2.959], [2.926, 2.771, -1.836], [3.192, 3.076, -0.506], [2.538, 2.41, 0.526], [1.591, 1.417, 0.262], [0.927, 0.756, 1.382], [-0.06, -0.159, 1.312], [-0.652, -0.75, 2.489], [-1.654, -1.657, 2.509], [-2.335, -2.207, 1.352], [-3.328, -3.102, 1.452], [-4.081, -3.712, 0.304], [-3.697, -3.316, -1.041], [1.33, 1.108, -1.08], [1.985, 1.771, -2.103], [4.055, 2.789, -3.665], [2.909, 4.114, -3.512], [4.406, 4.138, -2.583], [3.919, 3.842, -0.269], [2.762, 2.664, 1.553], [1.271, 1.054, 2.368], [-0.432, -0.466, 0.343], [-0.242, -0.428, 3.438], [-1.995, -2.016, 3.474], [-2.026, -1.874, 0.369], [-3.635, -3.429, 2.442], [-5.144, -3.492, 0.428], [-4.001, -4.799, 0.372], [-2.721, -3.525, -1.204], [-3.807, -2.317, -1.159], [0.614, 0.337, -1.329], [1.767, 1.509, -3.131]]}

**CN(C)c1ccc(C(F)(F)F)o1**

{"atoms": ["C", "N", "C", "C", "C", "C", "C", "C", "F", "F", "F", "O", "H", "H", "H", "H", "H", "H", "H", "H"],
 "positions": [[-0.444, 0.833, 2.518], [-0.265, 1.108, 1.107], [-1.323, 1.918, 0.519], [0.14, 0.018, 0.38], [0.54, -1.241, 0.73], [0.937, -1.878, -0.489], [0.736, -0.97, -1.469], [0.905, -1.025, -2.937], [-0.252, -0.838, -3.588], [1.748, -0.089, -3.391], [1.387, -2.217, -3.295], [0.247, 0.2, -0.961], [-0.645, 1.77, 3.031], [-1.275, 0.143, 2.705], [0.468, 0.404, 2.926], [-1.386, 2.854, 1.07], [-1.084, 2.138, -0.516], [-2.295, 1.413, 0.561], [0.545, -1.663, 1.718], [1.309, -2.877, -0.619]]}

**OCCCC[C@@H](Cl)Br**

{"atoms": ["O", "C", "C", "C", "C", "C", "Cl", "Br", "H", "H", "H", "H", "H", "H", "H", "H", "H", "H"],
 "positions": [[1.853, -0.483, 0.327], [1.427, 0.679, 1.036], [-0.075, 0.608, 1.223], [-0.903, 0.903, -0.026], [-0.658, -0.004, -1.232], [-0.796, -1.477, -0.921], [-2.408, -1.87, -0.29], [-0.435, -2.526, -2.517], [2.806, -0.453, 0.233], [1.918, 0.722, 2.011], [1.694, 1.584, 0.479], [-0.349, 1.336, 1.989], [-0.324, -0.374, 1.63], [-1.959, 0.855, 0.242], [-0.709, 1.93, -0.344], [0.349, 0.137, -1.619], [-1.362, 0.25, -2.027], [-0.071, -1.817, -0.193]]}

**C/N=C\C=C\C(F)(F)F**

{"atoms": ["C", "N", "C", "C", "C", "C", "F", "F", "F", "H", "H", "H", "H", "H", "H"],
 "positions": [[1.739, 2.003, -0.392], [2.254, 0.712, 0.047], [1.429, -0.242, 0.232], [-0.026, -0.208, 0.055], [-0.77, -1.288, 0.293], [-2.252, -1.311, 0.131], [-2.622, -2.236, -0.763], [-2.856, -1.621, 1.285], [-2.746, -0.141, -0.278], [2.571, 2.691, -0.503], [1.226, 1.927, -1.353], [1.043, 2.423, 0.337], [1.843, -1.193, 0.559], [-0.499, 0.708, -0.273], [-0.336, -2.224, 0.622]]}

**C=C/C=C(\C(=O)SC)N(C)C**

{"atoms": ["C", "C", "C", "C", "C", "O", "S", "C", "N", "C", "C", "H", "H", "H", "H", "H", "H", "H", "H", "H", "H", "H", "H", "H"],
 "positions": [[3.747, 0.036, 0.673], [2.491, 0.42, 0.401], [1.423, -0.542, 0.208], [0.126, -0.266, -0.06], [-0.351, 1.146, -0.183], [0.271, 2.042, -0.704], [-1.928, 1.41, 0.593], [-2.027, 3.183, 0.306], [-0.903, -1.218, -0.071], [-1.636, -1.301, -1.331], [-0.569, -2.534, 0.434], [4.535, 0.76, 0.812], [4.009, -1.01, 0.756], [2.257, 1.47, 0.307], [1.704, -1.58, 0.339], [-2.964, 3.514, 0.745], [-1.192, 3.687, 0.781], [-2.018, 3.392, -0.759], [-1.894, -0.305, -1.682], [-2.556, -1.858, -1.17], [-1.043, -1.806, -2.104], [-0.13, -2.447, 1.425], [-1.485, -3.117, 0.5], [0.132, -3.072, -0.219]]}